Computed bonds broken and formed (isolated molecules, 298.15 K, bond dissociation enthalpies in kcal/mol, ±0.5 kcal/mol):

[N-]=[N+]=NCC(=O)CF + hydrogen sulfide (S) -> [N-]=[N+]=NCS + O=CCF; broken C-C in [N-]=[N+]=NCC(=O)CF 74.7, S-H in hydrogen sulfide (S) 90.9; formed C-S in [N-]=[N+]=NCS 66.0, C-H in O=CCF 90.0; ΔH 165.6 - 156.0 = 9.6 kcal/mol